Enthalpies of isomers, calculated (gas phase, 298.15 K):

**C12H11F3 (±0.7 kcal/mol)**

isomer	enthalpy above the lowest of these (kcal/mol)
C#CCCCc1ccc(C(F)(F)F)cc1	18.2
FC(F)(F)CC#CCCc1ccccc1	15.8
CC#CCCc1ccc(C(F)(F)F)cc1	15.2
C=Cc1cccc(/C=C/CC(F)(F)F)c1	0.0

**C9H14O (±0.5 kcal/mol)**

isomer	enthalpy above the lowest of these (kcal/mol)
C=C[C@@H](O)/C=C/C1CCC1	38.9
C#C[C@@H]1CO[C@@H](C(C)C)C1	34.8
C=C[C@@H]1CCC[C@H](C=C)O1	21.8
O=C1CCC[C@@H]1C1CCC1	6.5
C=C[C@@H]1CCC[C@H]1C(C)=O	1.7
Cc1cocc1C(C)(C)C	0.0

**C11H13NO4 (±0.3 kcal/mol)**

isomer	enthalpy above the lowest of these (kcal/mol)
COc1ccc([C@@H](N[C@@H]2CO2)C(=O)O)cc1	1.1
COc1ccc([C@@H](N[C@H]2CO2)C(=O)O)cc1	0.0